## Isomers, calculated (gas phase, 298.15 K)

### C6H11NO3 (±0.2 kcal/mol)

isomer	ΔH relative to the lowest isomer listed (kcal/mol)
COC/C=N/C(=O)CCO	0.5
COC/C=N\C(=O)CCO	0.0

### C6H9BrO (±0.4 kcal/mol)

isomer	ΔH relative to the lowest isomer listed (kcal/mol)
C#CC[C@H](Br)COC	58.8
COCC1=C[C@H](Br)C1	53.5
CO/C=C/[C@H]1C[C@@H]1Br	52.9
C=CCOC/C=C\Br	50.1
O=C(CBr)CC1CC1	30.0
C=C[C@H]1C[C@H](Br)CO1	29.1
C=C[C@H](Br)CCC=O	25.2
C=C(C)CC(=O)CBr	20.6
CC(=O)C/C=C/CBr	19.1
CCC(=O)/C=C/CBr	18.6
CC(=O)C/C=C(/C)Br	16.1
O=C1CCC(Br)CC1	0.0

### C4H5ClN2O (±0.18 kcal/mol)

isomer	ΔH relative to the lowest isomer listed (kcal/mol)
N#CC/C(CCl)=N/O	0.8
N#CC/C(CCl)=N\O	0.0

### C13H22S (±0.2 kcal/mol)

isomer	ΔH relative to the lowest isomer listed (kcal/mol)
C1CC[C@H]2CCS[C@H]2[C@H]2CCC[C@H]2C1	3.8
C1CC[C@H]2CCS[C@@H]2[C@H]2CCC[C@H]2C1	1.4
C1CC[C@H]2CCS[C@H]2[C@H]2CCC[C@@H]2C1	0.3
C1CC[C@H]2CCS[C@H]2[C@@H]2CCC[C@H]2C1	0.0